Proton affinities of C=C(O)C[SiH3], calculated (gas phase, 298.15 K, from a machine-learned potential, ±0.017 eV)

ion formed          atom  proton affinity (eV)
C=C([OH2+])C[SiH3]  O     7.786